Computed positions (nm), relaxed positions (nm), forces (kJ/mol/nm, ±9) and work on the way back, half of force times distance (kJ/mol), distorted molecules. Atoms in the order of the SMILES, hydrogens last

## C=CO[C@H](/C=C\CCl)C1CCC1

27
positions, relaxed positions, forces, work
C -0.1637 0.1988 0.1866 -0.1499 0.2037 0.1819 2380 -3348 -3944 17.5
C -0.0311 0.1674 0.2099 -0.0304 0.1527 0.2118 -1177 -1558 251 11.3
O 0.0445 0.0743 0.1428 0.0434 0.0633 0.1411 -1465 -37 -946 1.8
C -0.0171 0.0131 0.0045 -0.0091 0.0209 0.0155 4579 7673 2051 59.5
C -0.1200 -0.0736 0.0335 -0.1208 -0.0772 0.0371 8281 -2280 8611 16.3
C -0.2160 -0.0885 -0.0355 -0.2318 -0.0892 -0.0359 -11943 -6892 -1521 97.1
C -0.2569 -0.0082 -0.1358 -0.2681 -0.0033 -0.1519 -3142 1330 -8165 86.6
Cl -0.4048 0.0892 -0.1172 -0.4145 0.0940 -0.1135 -557 217 948 5.0
C 0.1099 -0.0229 -0.0498 0.1051 -0.0434 -0.0610 -491 -7556 -6017 112.3
C 0.2498 0.0361 -0.0954 0.2372 0.0344 -0.0791 -2760 -1110 5661 64.5
C 0.3005 -0.1037 -0.0628 0.3123 -0.0996 -0.0622 5412 1852 -587 35.6
C 0.1842 -0.1595 -0.0040 0.1860 -0.1569 0.0060 500 10197 6317 45.3
H -0.2076 0.2621 0.2490 -0.1925 0.2753 0.2502 -1799 2479 2384 4.2
H -0.2286 0.1581 0.0940 -0.2074 0.1766 0.0949 1792 1065 2260 29.9
H 0.0263 0.1832 0.3049 0.0224 0.1807 0.3019 -913 695 -893 2.3
H -0.0262 0.1120 -0.0476 -0.0434 0.1095 -0.0388 -1441 -678 355 14.8
H -0.0916 -0.1373 0.1286 -0.1045 -0.1458 0.1193 -870 1009 -1945 10.4
H -0.3028 -0.1716 -0.0038 -0.3038 -0.1659 -0.0102 2319 1960 -670 6.6
H -0.3013 -0.0616 -0.2582 -0.2942 -0.0624 -0.2391 2045 882 3610 41.4
H -0.1846 0.0637 -0.1593 -0.1903 0.0673 -0.1788 922 861 -761 6.3
H 0.0664 -0.0790 -0.1601 0.0665 -0.0765 -0.1576 840 1592 2099 4.7
H 0.2495 0.0971 -0.1761 0.2510 0.0897 -0.1717 449 1189 -2561 -9.7
H 0.2618 0.0913 -0.0018 0.2544 0.1002 0.0059 1080 747 -333 -2.0
H 0.3245 -0.1609 -0.1435 0.3304 -0.1473 -0.1584 840 -1175 -2794 15.3
H 0.3998 -0.0988 -0.0054 0.4047 -0.0989 -0.0049 -1429 -206 -425 -3.6
H 0.2036 -0.1539 0.1065 0.1897 -0.1423 0.1138 -715 -48 -502 2.9
H 0.1678 -0.2475 -0.0214 0.1577 -0.2596 -0.0162 -2737 -8860 -2484 61.0

Sum of the work: 737.0 kJ/mol. Energy above the relaxed shape: 760.5 kJ/mol

## CC(=O)C[C@H](N)S

16
positions, relaxed positions, forces, work
C -0.0917 -0.0897 0.2040 -0.0921 -0.0884 0.2060 -868 2432 1150 2.9
C -0.0113 -0.0189 0.1015 -0.0090 -0.0203 0.1006 1673 -34 -478 2.2
O 0.0949 0.0368 0.1293 0.0939 0.0379 0.1284 -1092 -278 -182 0.5
C -0.0592 -0.0318 -0.0420 -0.0609 -0.0306 -0.0411 -615 200 184 0.7
C 0.0221 0.0409 -0.1468 0.0209 0.0422 -0.1466 -442 296 -488 0.4
N 0.1530 -0.0125 -0.1528 0.1540 -0.0128 -0.1537 707 -486 -110 0.5
S 0.0146 0.2252 -0.1325 0.0094 0.2254 -0.1289 -394 -76 -342 0.4
H -0.0964 -0.1910 0.1862 -0.0987 -0.1950 0.1842 -61 -2161 -544 4.9
H -0.0512 -0.0723 0.3039 -0.0474 -0.0734 0.3037 15 8 -224 0.0
H -0.1956 -0.0505 0.2016 -0.1937 -0.0489 0.2048 467 -253 8 0.3
H -0.1624 0.0048 -0.0448 -0.1639 0.0053 -0.0419 50 -42 -3 -0.1
H -0.0643 -0.1384 -0.0695 -0.0641 -0.1370 -0.0663 131 197 230 0.5
H -0.0260 0.0235 -0.2438 -0.0275 0.0259 -0.2428 22 73 199 0.2
H 0.2070 0.0308 -0.2258 0.2056 0.0310 -0.2288 12 65 -196 0.3
H 0.2008 0.0066 -0.0666 0.2031 0.0073 -0.0675 159 -11 325 0.0
H 0.0716 0.2289 -0.0137 0.0702 0.2310 -0.0100 239 70 470 0.8

Sum of the work: 14.5 kJ/mol. Energy above the relaxed shape: 14.2 kJ/mol

## C#CC/C=C/C=N/c1ccccc1

24
positions, relaxed positions, forces, work
C -0.3746 -0.4319 0.1409 -0.3708 -0.4296 0.1411 8000 1925 1005 17.5
C -0.2486 -0.4019 0.1568 -0.2543 -0.4024 0.1550 -8878 -2412 -1249 27.0
C -0.1130 -0.3673 0.1708 -0.1135 -0.3656 0.1715 1277 1360 1935 1.5
C -0.0920 -0.2205 0.1376 -0.0897 -0.2211 0.1386 834 -80 -48 1.0
C 0.0012 -0.1787 0.0490 0.0005 -0.1787 0.0494 -253 -603 119 0.1
C 0.0185 -0.0381 0.0209 0.0193 -0.0376 0.0207 625 413 -558 0.4
N 0.1079 0.0018 -0.0626 0.1068 0.0014 -0.0641 -124 326 -21 0.0
C 0.1167 0.1422 -0.0931 0.1153 0.1395 -0.0910 -1567 -2009 612 4.5
C 0.0021 0.2180 -0.1122 0.0022 0.2191 -0.1105 617 1447 -28 0.8
C 0.0155 0.3548 -0.1382 0.0163 0.3544 -0.1393 787 -1050 -89 0.6
C 0.1430 0.4102 -0.1494 0.1428 0.4113 -0.1485 -863 298 -40 0.2
C 0.2540 0.3315 -0.1333 0.2556 0.3317 -0.1305 1714 322 296 1.8
C 0.2399 0.1968 -0.1047 0.2422 0.1962 -0.1035 2623 -348 46 3.1
H -0.4744 -0.4577 0.1282 -0.4732 -0.4543 0.1287 -972 -231 -103 -1.0
H -0.0480 -0.4283 0.1136 -0.0512 -0.4288 0.1083 507 -561 -792 1.4
H -0.0833 -0.3879 0.2781 -0.0845 -0.3849 0.2751 -218 384 -890 2.0
H -0.1496 -0.1461 0.1937 -0.1510 -0.1487 0.1912 49 -364 -266 0.8
H 0.0653 -0.2487 -0.0076 0.0624 -0.2482 -0.0058 -455 401 399 1.1
H -0.0459 0.0323 0.0729 -0.0437 0.0332 0.0755 -184 119 138 0.0
H -0.0941 0.1761 -0.1036 -0.0962 0.1743 -0.1060 -884 -555 13 1.4
H -0.0701 0.4144 -0.1550 -0.0717 0.4150 -0.1554 -720 503 -49 0.7
H 0.1514 0.5147 -0.1703 0.1534 0.5164 -0.1711 154 385 -85 0.5
H 0.3561 0.3767 -0.1357 0.3542 0.3752 -0.1385 -1013 -453 -121 1.5
H 0.3298 0.1310 -0.0885 0.3287 0.1327 -0.0908 -1056 786 -225 1.5

Sum of the work: 68.6 kJ/mol. Energy above the relaxed shape: 72.0 kJ/mol

## COCCOC(=N)CO

20
positions, relaxed positions, forces, work
C -0.0907 -0.2825 -0.1952 -0.0884 -0.2815 -0.1956 -378 -302 -622 -0.5
O -0.0276 -0.1638 -0.1540 -0.0285 -0.1609 -0.1544 -50 208 -143 0.4
C 0.0461 -0.1788 -0.0343 0.0473 -0.1784 -0.0373 989 59 -1139 2.3
C 0.1072 -0.0450 0.0013 0.1053 -0.0463 0.0041 -2452 -3147 4180 10.2
O -0.0046 0.0316 0.0380 -0.0020 0.0355 0.0512 631 2822 1713 17.6
C 0.0347 0.1580 0.0922 0.0325 0.1596 0.0888 -5780 -1490 -1135 7.1
N 0.1479 0.1995 0.0894 0.1516 0.2022 0.0840 3910 2380 377 9.4
C -0.0964 0.2380 0.1316 -0.0899 0.2347 0.1357 3604 -724 3320 19.7
O -0.0574 0.3735 0.1653 -0.0626 0.3701 0.1638 -913 -1374 -466 5.1
H -0.1495 -0.2588 -0.2895 -0.1450 -0.2604 -0.2858 759 -317 1176 4.1
H -0.1612 -0.3183 -0.1164 -0.1560 -0.3202 -0.1188 401 77 -504 1.6
H -0.0149 -0.3626 -0.2174 -0.0129 -0.3577 -0.2175 -660 546 172 0.7
H -0.0187 -0.2178 0.0425 -0.0153 -0.2186 0.0432 -73 -62 531 0.1
H 0.1304 -0.2464 -0.0529 0.1294 -0.2490 -0.0550 -115 -367 130 0.4
H 0.1555 -0.0034 -0.0725 0.1541 0.0029 -0.0799 2423 2039 -4036 19.7
H 0.1790 -0.0563 0.0856 0.1787 -0.0593 0.0837 -521 17 -344 0.4
H 0.1555 0.2998 0.1229 0.1531 0.2974 0.1195 -319 -1655 -293 2.9
H -0.1328 0.1911 0.2261 -0.1252 0.1894 0.2282 189 441 -619 -0.3
H -0.1674 0.2198 0.0602 -0.1686 0.2228 0.0611 -1714 312 -1938 0.6
H -0.0583 0.4194 0.0821 -0.0575 0.4177 0.0808 66 538 -363 -0.2

Sum of the work: 101.3 kJ/mol. Energy above the relaxed shape: 98.9 kJ/mol